A molecule relaxed and distorted: calculated positions (Å); atoms in the order of the SMILES, hydrogens last

COCC[C@H](O)[C@@H](O)Oc1ccccc1

2.424 eV higher:
atom x y z
C1 -3.045 2.939 -3.286
O2 -1.915 2.111 -2.787
C3 -2.260 0.755 -2.637
C4 -1.080 0.034 -2.079
C5 -0.618 0.512 -0.757
O6 -0.143 1.898 -0.784
C7 0.451 -0.383 -0.129
O8 1.665 -0.139 -0.839
O9 0.553 0.014 1.339
C10 1.349 -0.916 2.056
C11 2.088 -1.921 1.666
C12 2.779 -2.656 2.512
C13 2.809 -2.476 3.838
C14 1.892 -1.434 4.381
C15 1.182 -0.672 3.435
H16 -2.623 3.884 -3.476
H17 -3.823 2.922 -2.594
H18 -3.317 2.512 -4.195
H19 -3.167 0.751 -1.840
H20 -2.596 0.341 -3.520
H21 -1.414 -1.044 -1.893
H22 -0.298 0.052 -2.783
H23 -1.480 0.518 0.075
H24 -0.663 2.360 -1.446
H25 0.225 -1.442 -0.175
H26 1.722 0.791 -0.873
H27 2.241 -2.096 0.539
H28 3.497 -3.446 2.197
H29 3.257 -3.028 4.631
H30 1.825 -1.166 5.402
H31 0.463 0.264 3.809

Relaxed:
atom x y z
C1 -2.965 2.902 -3.276
O2 -1.891 2.118 -2.801
C3 -2.277 0.772 -2.574
C4 -1.096 0.005 -2.018
C5 -0.634 0.527 -0.665
O6 -0.091 1.834 -0.755
C7 0.479 -0.346 -0.096
O8 1.673 -0.122 -0.770
O9 0.563 -0.029 1.277
C10 1.311 -0.849 2.076
C11 2.128 -1.875 1.609
C12 2.821 -2.660 2.528
C13 2.718 -2.426 3.892
C14 1.909 -1.387 4.344
C15 1.207 -0.602 3.444
H16 -2.590 3.908 -3.431
H17 -3.783 2.925 -2.550
H18 -3.343 2.505 -4.222
H19 -3.116 0.748 -1.869
H20 -2.616 0.327 -3.516
H21 -1.397 -1.040 -1.911
H22 -0.263 0.042 -2.722
H23 -1.469 0.511 0.044
H24 -0.602 2.305 -1.425
H25 0.240 -1.406 -0.206
H26 1.714 0.835 -0.898
H27 2.257 -2.042 0.552
H28 3.457 -3.454 2.163
H29 3.264 -3.039 4.594
H30 1.822 -1.188 5.404
H31 0.571 0.205 3.776